Computed bond dissociation enthalpies (isolated molecules, 298.15 K, some bonds left out, ±2 kJ/mol)

OB(O)C1CCCCCC2NCNC21:

bond: radicals formed; bond dissociation enthalpy (kJ/mol)
C-H: OB(O)[C]1CCCCCC2NCNC12 + [H]; 366
C-H: OB(O)C1CCCCC[C]2NCNC21 + [H]; 381
C-H: OB(O)C1CCCCCC2NCN[C]21 + [H]; 385
C-H: OB(O)C1CCCCCC2N[CH]NC21 + [H]; 389
N-H: OB(O)C1CCCCCC2[N]CNC21 + [H]; 400
N-H: OB(O)C1CCCCCC2NC[N]C21 + [H]; 401
C-H: OB(O)C1C[CH]CCCC2NCNC21 + [H]; 402
C-H: OB(O)C1CC[CH]CCC2NCNC21 + [H]; 402
C-H: OB(O)C1CCCC[CH]C2NCNC21 + [H]; 405
C-H: OB(O)C1[CH]CCCCC2NCNC21 + [H]; 408
C-H: OB(O)C1CCC[CH]CC2NCNC21 + [H]; 415
C-B: O[B]O + [CH]1CCCCCC2NCNC12; 426
O-H: [O]B(O)C1CCCCCC2NCNC21 + [H]; 476
B-O: [OH] + O[B]C1CCCCCC2NCNC12; 626

O=C(O)C1CN(Br)CCO1:

Br-N: O=C(O)C1C[N]CCO1 + [Br]; 201
C-C: O=[C]O + BrN1C[CH]OCC1; 369
C-H: O=C(O)C1CN(Br)C[CH]O1 + [H]; 413
C-O: O=[C]C1CN(Br)CCO1 + [OH]; 458
O-H: [O]C(=O)C1CN(Br)CCO1 + [H]; 465

CCc1ccc2c(O)c[nH]c2c1:

O-H: CCc1ccc2c([O])c[nH]c2c1 + [H]; 312
C-C: [CH3] + [CH2]c1ccc2c(O)c[nH]c2c1; 319
N-H: CCc1ccc2c(c1)[N]C=C2O + [H]; 348
C-H: C[CH]c1ccc2c(O)c[nH]c2c1 + [H]; 362
C-H: [CH2]Cc1ccc2c(O)c[nH]c2c1 + [H]; 425
C-C: [CH2]C + Oc1c[nH]c2c[c]ccc12; 428
C-H: CCc1ccc2c(O)[c][nH]c2c1 + [H]; 468
C-H: CCc1c[c]c2c(O)c[nH]c2c1 + [H]; 470
C-O: CCc1ccc2[c]c[nH]c2c1 + [OH]; 472
C-H: CCc1[c]cc2c(O)c[nH]c2c1 + [H]; 473
C-H: CCc1[c]c2[nH]cc(O)c2cc1 + [H]; 475

CSC=[N+]=[N-]:

C-S: [CH3] + [N-]=[N+]=C[S]; 230
C-S: C[S] + [CH]=[N+]=[N-]; 297
C-H: CS[C]=[N+]=[N-] + [H]; 361
C-H: [CH2]SC=[N+]=[N-] + [H]; 400

O=C(O)CC=CCl:

C-C: O=[C]O + [CH2]C=CCl; 321
C-H: O=C(O)[CH]C=CCl + [H]; 339
C-Cl: [CH]=CCC(=O)O + [Cl]; 401
C-C: [CH2]C(=O)O + [CH]=CCl; 411
C-O: O=[C]CC=CCl + [OH]; 459
C-H: O=C(O)CC=[C]Cl + [H]; 460
O-H: [O]C(=O)CC=CCl + [H]; 462
C-H: O=C(O)C[C]=CCl + [H]; 464

COCC(N)(C#N)Cc1ccc(C)cc1:

C-C: COC[C](N)C#N + [CH2]c1ccc(C)cc1; 264
C-C: [CH2]OC + Cc1ccc(C[C](N)C#N)cc1; 300
C-N: COC[C](C#N)Cc1ccc(C)cc1 + [NH2]; 333
C-O: [CH3] + Cc1ccc(CC(N)(C#N)C[O])cc1; 353
C-O: C[O] + [CH2]C(N)(C#N)Cc1ccc(C)cc1; 366
C-H: [CH2]c1ccc(CC(N)(C#N)COC)cc1 + [H]; 377
C-H: COCC(N)(C#N)[CH]c1ccc(C)cc1 + [H]; 385
C-H: CO[CH]C(N)(C#N)Cc1ccc(C)cc1 + [H]; 405
C-H: [CH2]OCC(N)(C#N)Cc1ccc(C)cc1 + [H]; 406
N-H: COCC([NH])(C#N)Cc1ccc(C)cc1 + [H]; 432
C-C: COCC(N)(C#N)Cc1cc[c]cc1 + [CH3]; 433
C-C: [CH2]C(N)(C#N)COC + Cc1cc[c]cc1; 443
C-C: COC[C](N)Cc1ccc(C)cc1 + [C]#N; 468
C-H: COCC(N)(C#N)Cc1c[c]c(C)cc1 + [H]; 471
C-H: COCC(N)(C#N)Cc1[c]cc(C)cc1 + [H]; 472

CC(C)(C)CC(=O)CC(=O)N=[N+]=[N-]:

C-C: CC(C)(C)C[C]=O + [CH2]C(=O)N=[N+]=[N-]; 318
C-N: CC(C)(C)CC(=O)C[C]=O + [N]=[N+]=[N-]; 326
C-C: C[C](C)C + [CH2]C(=O)CC(=O)N=[N+]=[N-]; 338
C-C: [CH2]C(=O)CC(C)(C)C + [N-]=[N+]=N[C]=O; 344
C-C: [CH2]C(C)(C)C + [N-]=[N+]=NC(=O)C[C]=O; 355
C-C: [CH3] + C[C](C)CC(=O)CC(=O)N=[N+]=[N-]; 362
C-H: CC(C)(C)CC(=O)[CH]C(=O)N=[N+]=[N-] + [H]; 384
C-H: CC(C)(C)[CH]C(=O)CC(=O)N=[N+]=[N-] + [H]; 386
C-H: [CH2]C(C)(C)CC(=O)CC(=O)N=[N+]=[N-] + [H]; 430

CS(=O)C=CCBr:

C-S: [CH3] + O=[S]C=CCBr; 214
C-Br: [CH2]C=CS(C)=O + [Br]; 231
C-S: C[S]=O + [CH]=CCBr; 271
C-H: CS(=O)C=C[CH]Br + [H]; 352
C-C: [CH]=CS(C)=O + [CH2]Br; 418
C-H: [CH2]S(=O)C=CCBr + [H]; 428
C-H: CS(=O)C=[C]CBr + [H]; 450
C-H: CS(=O)[C]=CCBr + [H]; 457